**Calculated enthalpies of isomers (isolated molecules, 298.15 K)**

C15H18N2S (±1.2 kJ/mol)

isomer                         enthalpy above the lowest of these (kJ/mol)
C(=N\c1cc2ccsc2cn1)/C1CCCCCC1  0
C(=N/c1cc2ccsc2cn1)/C1CCCCCC1  12

C13H17N7O2S (±1.4 kJ/mol)

isomer                                        enthalpy above the lowest of these (kJ/mol)
CNCOc1cc(/N=C/n2cnnn2)cc([C@@H](/C=N/O)CS)c1  0
CNCOc1cc(/N=C/n2cnnn2)cc([C@@H](/C=N\O)CS)c1  9
CNCOc1cc(/N=C\n2cnnn2)cc([C@@H](/C=N\O)CS)c1  10
CNCOc1cc(/N=C\n2cnnn2)cc([C@@H](/C=N/O)CS)c1  13

C7H9F3O2 (±0.9 kJ/mol)

isomer                           enthalpy above the lowest of these (kJ/mol)
O=CC[C@@H](C[C@@H]1CO1)C(F)(F)F  0
O=CC[C@@H](C[C@H]1CO1)C(F)(F)F   2

C10H18S (±0.9 kJ/mol)

isomer                     enthalpy above the lowest of these (kJ/mol)
C1CSCC[C@@H]2CCC[C@H]2C1   0
C1CSCC[C@@H]2CCC[C@@H]2C1  2

C15H27BrN2O3S (±1.3 kJ/mol)

isomer                                                         enthalpy above the lowest of these (kJ/mol)
CCO[C@@]1(C[C@H]2[C@@H](Br)CCO[C@@H]2O)SCN[C@H]2CCNC[C@@H]21   0
CCO[C@@]1(C[C@@H]2[C@H](Br)CCO[C@@H]2O)SCN[C@@H]2CCNC[C@@H]21  3
CCO[C@@]1(C[C@@H]2[C@@H](Br)CCO[C@@H]2O)SCN[C@H]2CCNC[C@H]21   45
CCO[C@@]1(C[C@@H]2[C@H](O)OCC[C@@H]2Br)SCN[C@H]2CCNC[C@H]21    48

C8H9BO5 (±1 kJ/mol)

isomer                             enthalpy above the lowest of these (kJ/mol)
O=C1OC[C@@H](B(O)O)[C@@H]1c1ccco1  0
O=C1OC[C@@H](B(O)O)[C@H]1c1ccco1   3

C12H15NO3 (±3 kJ/mol)

isomer                                  enthalpy above the lowest of these (kJ/mol)
COC(=O)c1ccc(C(C)C)cc1C(N)=O            0
COC(=O)c1cc2c(cn1)CC[C@@H]2CCO          85
c1cc(O[C@@H]2C[C@H]3COCC[C@H]3O2)ccn1   162
c1ccc(O[C@@H]2ON[C@H]3CCCO[C@@H]23)cc1  301

C21H32N2 (±1.4 kJ/mol)

isomer                                                   enthalpy above the lowest of these (kJ/mol)
C[C@@H]([C@@H]1CCC[C@H]2CCCC[C@H]21)N(N)c1cccc2c1CCC2    0
C[C@@H]([C@@H]1CCC[C@@H]2CCCC[C@H]21)N(N)c1cccc2c1CCC2   24
C[C@@H]([C@@H]1CCC[C@H]2CCCC[C@@H]21)N(N)c1cccc2c1CCC2   27
C[C@@H]([C@@H]1CCC[C@@H]2CCCC[C@@H]21)N(N)c1cccc2c1CCC2  36